Computed enthalpies of isomers (gas phase, 298.15 K)

**C13H13FO2 (±1.1 kJ/mol)**

isomer	relative enthalpy (kJ/mol)
O=C(O)C[C@H]1C[C@H]1/C=C\c1ccc(F)cc1	2.1
O=C(O)C[C@H]1C[C@@H]1/C=C\c1ccc(F)cc1	1.5
O=C(O)C[C@H]1C[C@H]1/C=C/c1ccc(F)cc1	1.5
O=C(O)C[C@H]1C[C@@H]1/C=C/c1ccc(F)cc1	0.0

**C14H21N3O2S2 (±1.3 kJ/mol)**

isomer	relative enthalpy (kJ/mol)
CS[C@]1(CCO)CCC[C@H](NC(=O)c2cccnc2)NS1	8.3
CS[C@]1(CCO)CCC[C@@H](NC(=O)c2cccnc2)NS1	0.0

**C6H13N4OP (±2 kJ/mol)**

isomer	relative enthalpy (kJ/mol)
COc1c(N)n[nH]c1NP(C)C	5.3
C[P@](CCCN)Nc1ncno1	0.0

**C15H18O3 (±3 kJ/mol)**

isomer	relative enthalpy (kJ/mol)
C=C[C@H](CC(=O)O)C[C@@H](C=C)Oc1ccccc1	84.9
COc1ccc([C@H]2C(=O)OC[C@@H]2C2CCC2)cc1	81.8
COC(=O)[C@H]1CCC=C[C@@H]1c1ccc(OC)cc1	42.6
COc1ccc([C@H]2C=CCC[C@@H]2OC(C)=O)cc1	22.2
COc1ccc([C@H]2CCC=C[C@@H]2CC(=O)O)cc1	0.0

**C13H21N3 (±1.1 kJ/mol)**

isomer	relative enthalpy (kJ/mol)
c1cnn(CC[C@H]2C[C@@H]3CCCC[C@@H]3N2)c1	9.0
c1cnn(CC[C@H]2C[C@H]3CCCC[C@H]3N2)c1	4.5
c1cnn(CC[C@H]2C[C@H]3CCCC[C@@H]3N2)c1	3.7
c1cnn(CC[C@H]2C[C@@H]3CCCC[C@H]3N2)c1	0.0

**C11H14 (±0.9 kJ/mol)**

isomer	relative enthalpy (kJ/mol)
C#C[C@H]1C=CCC[C@H]1CC=C	0.6
C#C[C@H]1C=CCC[C@@H]1CC=C	0.0

**C11H18N2O (±3 kJ/mol)**

isomer	relative enthalpy (kJ/mol)
C#C[C@](N)(C1CCC1)C(C)(C)C(N)=O	214.3
N#C[C@H]1CNCO[C@@H]2CCCCC[C@@H]12	111.7
CN(C)[C@H](CO)Cc1ccc(N)cc1	89.2
COCC[C@H](CN)c1ccc(N)cc1	86.7
CCOc1cc(N)cc(C(C)(C)C)n1	0.0

**C14H18OS (±1.1 kJ/mol)**

isomer	relative enthalpy (kJ/mol)
C=C[C@H](S/C=C/CC)c1ccc(OC)cc1	1.6
C=C[C@H](S/C=C\CC)c1ccc(OC)cc1	0.0